# Reaction enthalpies from bond strengths (computed, isolated molecules, 298.15 K, bond dissociation enthalpies in kJ/mol, from a machine-learned potential, ±2 kJ/mol)

COC(=O)c1cc(C=O)co1 + O -> O=CO + COC(=O)c1ccco1
Broken: C-C in COC(=O)c1cc(C=O)co1 440.2, O-H in O 496.4
Formed: C-O in O=CO 456.8, C-H in COC(=O)c1ccco1 503.3
ΔH = 936.6 - 960.1 = -23.5 kJ/mol